## Calculated conformers of O=C(O)C[C@@]12NCN[C@@]1(/C=N\O)CCCS2 (isolated molecules, atoms numbered as in the SMILES, hydrogens last, from a machine-learned potential, ±0.004 eV)

conformer	shape	relative energy (eV)
1	O1-C2-O3-H17 1°; O1-C2-C4-C5 -54°; C2-C4-C5-N6 63°; N8-C9-C10-N11 59°; C10-N11-O12-H25 -179°; C4 on C5 axial; N6 on C5 equatorial; N8 on C9 equatorial; C10 on C9 axial; hydrogen bond N6-H···O1 2.12 Å; hydrogen bond N8-H···O12 2.16 Å	0.000
2	O1-C2-O3-H17 -163°; O1-C2-C4-C5 124°; C2-C4-C5-N6 -35°; N8-C9-C10-N11 58°; C10-N11-O12-H25 -180°; C4 on C5 axial; N6 on C5 equatorial; N8 on C9 equatorial; C10 on C9 axial; hydrogen bond O3-H···N8 1.70 Å; hydrogen bond N8-H···O12 2.12 Å	0.157
3	O1-C2-O3-H17 2°; O1-C2-C4-C5 -58°; C2-C4-C5-N6 65°; N8-C9-C10-N11 50°; C10-N11-O12-H25 -24°; C4 on C5 axial; N6 on C5 equatorial; N8 on C9 equatorial; C10 on C9 axial; hydrogen bond N6-H···O1 2.15 Å; hydrogen bond O12-H···N8 1.82 Å	0.161
4	O1-C2-O3-H17 -5°; O1-C2-C4-C5 79°; C2-C4-C5-N6 -61°; N8-C9-C10-N11 58°; C10-N11-O12-H25 -180°; C4 on C5 axial; N6 on C5 equatorial; N8 on C9 equatorial; C10 on C9 axial; hydrogen bond N8-H···O12 2.17 Å	0.206